**Enthalpies of homolysis (calculated, gas phase, 298.15 K, some bonds left out, machine-learned potential, ±2 kJ/mol)**

**CCOC1(S)CCC1**

bond	radicals formed	enthalpy of homolysis (kJ/mol)
C-H	[CH2]COC1(S)CCC1 + hydrogen atom ([H])	428.8
C-H	CCOC1(S)C[CH]C1 + hydrogen atom ([H])	423.4
C-H	CCOC1(S)[CH]CC1 + hydrogen atom ([H])	421.5
C-H	C[CH]OC1(S)CCC1 + hydrogen atom ([H])	402.4
C-C	methyl radical ([CH3]) + [CH2]OC1(S)CCC1	368.8
S-H	CCOC1([S])CCC1 + hydrogen atom ([H])	364.8
C-O	CC[O] + S[C]1CCC1	358.0
C-O	ethyl radical ([CH2]C) + [O]C1(S)CCC1	346.4
C-S	CCO[C]1CCC1 + sulfanyl radical ([SH])	309.9

**CCOC1([N+](=O)[O-])CC(SC)CN1**

bond	radicals formed	enthalpy of homolysis (kJ/mol)
C-H	[CH2]COC1([N+](=O)[O-])CC(SC)CN1 + hydrogen atom ([H])	431.5
N-H	CCOC1([N+](=O)[O-])CC(SC)C[N]1 + hydrogen atom ([H])	411.3
C-H	CCOC1([N+](=O)[O-])[CH]C(SC)CN1 + hydrogen atom ([H])	407.7
C-H	C[CH]OC1([N+](=O)[O-])CC(SC)CN1 + hydrogen atom ([H])	406.3
C-H	[CH2]SC1CNC(OCC)([N+](=O)[O-])C1 + hydrogen atom ([H])	393.0
C-H	CCOC1([N+](=O)[O-])CC(SC)[CH]N1 + hydrogen atom ([H])	391.9
C-H	CCOC1([N+](=O)[O-])C[C](SC)CN1 + hydrogen atom ([H])	383.1
C-C	methyl radical ([CH3]) + [CH2]OC1([N+](=O)[O-])CC(SC)CN1	377.6
C-O	ethyl radical ([CH2]C) + CSC1CNC([O])([N+](=O)[O-])C1	364.5
C-S	CCOC1([N+](=O)[O-])CC([S])CN1 + methyl radical ([CH3])	310.5
C-O	CC[O] + CSC1CN[C]([N+](=O)[O-])C1	310.0
C-S	CCOC1([N+](=O)[O-])C[CH]CN1 + C[S]	294.7

**CCOC12CCCCC1C(C(=O)OB(O)O)CCS2**

bond	radicals formed	enthalpy of homolysis (kJ/mol)
B-O	CCOC12CCCCC1C(C(=O)O[B]O)CCS2 + hydroxyl radical ([OH])	633.4
B-O	CCOC12CCCCC1C(C([O])=O)CCS2 + O[B]O	576.9
O-H	CCOC12CCCCC1C(C(=O)OB([O])O)CCS2 + hydrogen atom ([H])	503.5
C-O	CCOC12CCCCC1C([C]=O)CCS2 + [O]B(O)O	458.4
C-H	[CH2]COC12CCCCC1C(C(=O)OB(O)O)CCS2 + hydrogen atom ([H])	429.7
C-H	CCOC12[CH]CCCC1C(C(=O)OB(O)O)CCS2 + hydrogen atom ([H])	416.7
C-H	CCOC12CCCCC1C(C(=O)OB(O)O)[CH]CS2 + hydrogen atom ([H])	415.9
C-H	CCOC12CCC[CH]C1C(C(=O)OB(O)O)CCS2 + hydrogen atom ([H])	415.4
C-H	CCOC12CC[CH]CC1C(C(=O)OB(O)O)CCS2 + hydrogen atom ([H])	415.1
C-H	CCOC12C[CH]CCC1C(C(=O)OB(O)O)CCS2 + hydrogen atom ([H])	413.8
C-H	CCOC12CCCC[C]1C(C(=O)OB(O)O)CCS2 + hydrogen atom ([H])	406.3
C-H	C[CH]OC12CCCCC1C(C(=O)OB(O)O)CCS2 + hydrogen atom ([H])	401.6
C-C	CCOC12CCCCC1[CH]CCS2 + O=[C]OB(O)O	397.8
C-H	CCOC12CCCCC1C(C(=O)OB(O)O)C[CH]S2 + hydrogen atom ([H])	396.2
C-H	CCOC12CCCCC1[C](C(=O)OB(O)O)CCS2 + hydrogen atom ([H])	381.5
C-C	methyl radical ([CH3]) + [CH2]OC12CCCCC1C(C(=O)OB(O)O)CCS2	369.6
C-O	CC[O] + O=C(OB(O)O)C1CCS[C]2CCCCC21	356.7
C-O	ethyl radical ([CH2]C) + [O]C12CCCCC1C(C(=O)OB(O)O)CCS2	342.9

**CCOC12CCCCC1CCNCC2**

bond	radicals formed	enthalpy of homolysis (kJ/mol)
C-H	[CH2]COC12CCCCC1CCNCC2 + hydrogen atom ([H])	422.4
C-H	CCOC12CCC[CH]C1CCNCC2 + hydrogen atom ([H])	413.8
C-H	CCOC12[CH]CCCC1CCNCC2 + hydrogen atom ([H])	412.6
C-H	CCOC12C[CH]CCC1CCNCC2 + hydrogen atom ([H])	408.4
C-H	CCOC12CC[CH]CC1CCNCC2 + hydrogen atom ([H])	407.3
C-H	CCOC12[CH]CNCCC1CCCC2 + hydrogen atom ([H])	407.2
C-H	CCOC12CCCCC1[CH]CNCC2 + hydrogen atom ([H])	396.7
C-H	CCOC12CCCC[C]1CCNCC2 + hydrogen atom ([H])	394.8
C-H	C[CH]OC12CCCCC1CCNCC2 + hydrogen atom ([H])	389.2
N-H	CCOC12CCCCC1CC[N]CC2 + hydrogen atom ([H])	380.8
C-H	CCOC12C[CH]NCCC1CCCC2 + hydrogen atom ([H])	372.3
C-H	CCOC12CCCCC1C[CH]NCC2 + hydrogen atom ([H])	369.5
C-C	methyl radical ([CH3]) + [CH2]OC12CCCCC1CCNCC2	365.4
C-O	ethyl radical ([CH2]C) + [O]C12CCCCC1CCNCC2	343.9
C-O	CC[O] + C1CCC2CCNCC[C]2C1	342.7